Computed effects of one substituent (isolated molecules, 298.15 K, ±0.03 eV):

**Deprotonation enthalpy**

substituent      molecule                  product                      deprotonation enthalpy (eV)
nitro            CC(=O)NCC(C)[N+](=O)[O-]  CC(=O)NC[C-](C)[N+](=O)[O-]  15.001
formyl           CC(=O)NCC(C)C=O           CC(=O)NC[C-](C)C=O           15.181
acetyl           CC(=O)NCC(C)C(C)=O        CC(=O)NC[C-](C)C(C)=O        15.411
carboxy          CC(=O)NCC(C)C(=O)O        CC(=O)NC[C-](C)C(=O)O        15.499
methoxycarbonyl  COC(=O)C(C)CNC(C)=O       COC(=O)[C-](C)CNC(C)=O       15.658
methylsulfonyl   CC(=O)NCC(C)S(C)(=O)=O    CC(=O)NC[C-](C)S(C)(=O)=O    15.665
carbamoyl        CC(=O)NCC(C)C(N)=O        CC(=O)NC[C-](C)C(N)=O        15.778
cyano            CC(=O)NCC(C)C#N           CC(=O)NC[C-](C)C#N           15.916

**Proton affinity**

substituent    molecule                      product                           proton affinity (eV)
formyl         CC(=O)OCOc1cccc(C=O)c1        CC(=O)OC[OH+]c1cccc(C=O)c1        8.258
bromo          CC(=O)OCOc1cccc(Br)c1         CC(=O)OC[OH+]c1cccc(Br)c1         8.271
carbamoyl      CC(=O)OCOc1cccc(C(N)=O)c1     CC(=O)OC[OH+]c1cccc(C(N)=O)c1     8.365
ethynyl        C#Cc1cccc(OCOC(C)=O)c1        C#Cc1cccc([OH+]COC(C)=O)c1        8.382
mercapto       CC(=O)OCOc1cccc(S)c1          CC(=O)OC[OH+]c1cccc(S)c1          8.387
vinyl          C=Cc1cccc(OCOC(C)=O)c1        C=Cc1cccc([OH+]COC(C)=O)c1        8.462
acetoxy        CC(=O)OCOc1cccc(OC(C)=O)c1    CC(=O)OC[OH+]c1cccc(OC(C)=O)c1    8.484
methylthio     CSc1cccc(OCOC(C)=O)c1         CSc1cccc([OH+]COC(C)=O)c1         8.489
methyl         CC(=O)OCOc1cccc(C)c1          CC(=O)OC[OH+]c1cccc(C)c1          8.512
phenyl         CC(=O)OCOc1cccc(-c2ccccc2)c1  CC(=O)OC[OH+]c1cccc(-c2ccccc2)c1  8.517
ethyl          CCc1cccc(OCOC(C)=O)c1         CCc1cccc([OH+]COC(C)=O)c1         8.524
methoxy        COc1cccc(OCOC(C)=O)c1         COc1cccc([OH+]COC(C)=O)c1         8.528
isopropyl      CC(=O)OCOc1cccc(C(C)C)c1      CC(=O)OC[OH+]c1cccc(C(C)C)c1      8.529
cyclopropyl    CC(=O)OCOc1cccc(C2CC2)c1      CC(=O)OC[OH+]c1cccc(C2CC2)c1      8.531
tert-butyl     CC(=O)OCOc1cccc(C(C)(C)C)c1   CC(=O)OC[OH+]c1cccc(C(C)(C)C)c1   8.552
amino          CC(=O)OCOc1cccc(N)c1          CC(=O)OC[OH+]c1cccc(N)c1          8.571
hydroxymethyl  CC(=O)OCOc1cccc(CO)c1         CC(=O)OC[OH+]c1cccc(CO)c1         8.581
acetamido      CC(=O)Nc1cccc(OCOC(C)=O)c1    CC(=O)Nc1cccc([OH+]COC(C)=O)c1    8.611
aminomethyl    CC(=O)OCOc1cccc(CN)c1         CC(=O)OC[OH+]c1cccc(CN)c1         8.631
dimethylamino  CC(=O)OCOc1cccc(N(C)C)c1      CC(=O)OC[OH+]c1cccc(N(C)C)c1      8.684